**Bonds broken and formed (computed, isolated molecules, 298.15 K, bond dissociation enthalpies in kJ/mol, ±2 kJ/mol)**

N#Cc1ccc(S)cn1 + Cl -> N#Cc1ncc(S)cc1Cl + [H][H]: ΔH 75 kJ/mol
  broken: C-H in N#Cc1ccc(S)cn1 479, Cl-H in Cl 431
  formed: C-Cl in N#Cc1ncc(S)cc1Cl 400, H-H in [H][H] 435

N#Cc1ccc(S)nc1 + OO -> N#CO + Oc1ccc(S)nc1: ΔH -187 kJ/mol
  broken: C-C in N#Cc1ccc(S)nc1 560, O-O in OO 210
  formed: C-O in N#CO 492, C-O in Oc1ccc(S)nc1 465